# Geometry, computed (gas phase, Å, at the energy minimum)

## C[C@@H]1SCC[C@H](C(F)(F)F)[C@]1(F)S(N)(=O)=O, C7H11F4NO2S2

27
C[C@@H]1SCC[C@H](C(F)(F)F)[C@]1(F)S(N)(=O)=O C7H11F4NO2S2
N 0.18 -2.71 -0.91
F 1.27 -1.09 1.05
F 2.63 -0.93 -1.21
H 0.44 2.18 -1.94
F 2.47 0.93 -2.26
C -0.83 2.42 -0.24
C -0.86 -0.30 2.80
H 1.58 1.16 0.01
S -0.86 -1.68 -0.25
C 1.75 -0.05 -1.67
S -1.78 1.46 0.95
H 0.18 -2.75 -1.92
H -0.12 3.05 0.30
H -1.80 -0.82 2.64
C -0.41 0.46 1.56
O -1.64 -1.09 -1.29
O -1.46 -2.34 0.86
H 0.39 1.14 1.86
H -0.11 -1.04 3.08
C 0.24 -0.38 0.44
F 1.05 -0.64 -2.65
H 0.30 -3.58 -0.42
C -0.12 1.54 -1.25
H -1.54 3.08 -0.74
H -0.85 0.98 -1.83
H -0.98 0.41 3.61
C 0.87 0.57 -0.59

Rotational constants (GHz): 0.607, 0.441, 0.350

## C[C@@H]1SCC[C@@H]1O[C@H]1CC[C@@H](N(C)[C@@H]2CCS[C@@H]3C[C@H]3C2)CC1, C19H33NOS2

56
C[C@@H]1SCC[C@@H]1O[C@H]1CC[C@@H](N(C)[C@@H]2CCS[C@@H]3C[C@H]3C2)CC1 C19H33NOS2
H -4.70 0.92 3.09
H 2.42 1.98 0.00
C -0.99 2.44 -0.13
C 1.88 -3.54 -2.69
C 0.80 -4.43 -2.16
C 3.39 -0.35 -0.39
H -3.67 3.74 0.61
H 3.60 0.06 -1.38
H 2.69 -1.55 -2.66
H -1.58 4.84 1.38
H -3.13 1.48 0.99
N 1.99 -0.70 -0.20
C 1.67 -2.01 -0.77
H -2.32 0.89 -0.85
H 0.68 -4.09 0.76
H 3.38 -3.39 -0.51
H 1.32 0.61 -1.74
C -3.28 3.53 1.61
H -0.12 -3.92 -1.89
H -0.57 -0.27 0.48
O -1.22 2.22 1.26
C -0.37 0.03 -0.55
H -4.27 1.83 4.54
H 2.72 -2.68 0.95
C -2.40 4.68 2.08
H 0.62 -2.20 -0.54
H -2.98 5.60 2.15
H 3.70 0.38 0.35
C 1.39 1.66 0.13
H 2.86 -3.97 -2.51
C -1.27 1.19 -0.95
C 1.09 -4.39 -3.64
H -1.62 3.26 -0.48
H -0.61 -0.82 -1.19
H 1.61 -5.21 -4.10
C -2.58 2.17 1.64
H -2.30 0.63 3.14
S 1.33 -5.62 -0.97
C 1.11 0.39 -0.67
H 0.32 -3.94 -4.25
H 0.66 3.09 -1.30
H -2.04 2.28 3.71
H 0.68 3.68 0.35
H 4.01 -1.24 -0.25
C 0.47 2.81 -0.26
C 2.45 -3.12 -0.01
C -4.12 1.77 3.47
C -2.66 1.66 3.07
H 0.94 -1.60 -2.78
H 2.18 -4.95 1.11
H 1.25 1.42 1.19
H -1.98 4.48 3.06
C 1.80 -2.09 -2.32
H -1.12 1.44 -2.00
S -4.74 3.30 2.69
C 1.65 -4.39 0.34

Rotational constants (GHz): 0.430, 0.085, 0.078

## C[C@@H]1SCC[C@@H]1O[C@H]1CC[C@H](N(C)[C@H]2CCS[C@@H]3C[C@H]3C2)CC1, C19H33NOS2

56
C[C@@H]1SCC[C@@H]1O[C@H]1CC[C@H](N(C)[C@H]2CCS[C@@H]3C[C@H]3C2)CC1 C19H33NOS2
H 0.37 -3.74 -0.60
H -4.46 1.06 3.23
C 1.20 -2.44 -2.13
C 1.07 0.68 -0.79
H 1.81 -2.59 -3.02
H 1.06 -0.18 1.19
C -3.32 2.11 1.74
O -1.99 2.51 1.50
H -5.25 3.01 1.67
N 2.09 -0.19 -1.37
C 1.99 -1.62 -1.06
C 2.38 0.10 -2.76
H 5.25 -4.54 -1.08
C 3.16 -4.47 -1.76
C 0.60 -3.78 -1.67
C 3.39 -2.16 -0.74
H 0.36 -1.81 -2.44
H -2.36 1.16 -0.81
C 4.25 -4.76 -0.75
H 2.68 1.15 -2.85
H 2.53 -3.90 0.23
C -3.18 2.56 4.12
H 4.07 -1.96 -1.57
H 4.15 -5.62 -0.11
C 3.27 -3.64 -0.52
H -2.89 4.76 0.84
C -1.17 1.49 0.95
C -3.90 4.39 0.73
H -2.74 0.63 3.22
C -3.45 1.45 3.11
H -0.34 -3.96 -2.19
H 1.28 1.68 -1.21
H -0.64 -0.63 -0.73
H 3.21 -0.51 -3.10
H 2.27 1.07 0.94
H -1.11 2.38 -0.98
H -3.67 1.45 0.94
H 1.54 -0.06 -3.44
H 3.77 -1.62 0.13
S 1.61 -5.27 -2.00
S -4.04 4.03 3.48
C -1.33 1.39 -0.56
H -3.58 2.32 5.11
H -4.59 5.23 0.80
C 0.27 1.82 1.31
C -4.21 3.35 1.78
C -0.38 0.35 -1.14
H -0.51 0.29 -2.22
C 1.24 0.80 0.72
H -4.00 3.95 -0.27
H -1.43 0.52 1.40
H 0.37 1.86 2.40
H 3.54 -3.98 -2.65
H 1.41 -1.70 -0.14
H -2.12 2.77 4.20
H 0.49 2.82 0.93

Rotational constants (GHz): 0.531, 0.074, 0.072